# Vibrations of C#CCc1ncccc1C#N, C9H6N2 (computed, isolated molecules, harmonic)

Vibrational wavenumbers, cm⁻¹: 35, 84, 128, 142, 225, 304, 337, 378, 393, 466, 522, 559, 576, 627, 650, 663, 725, 787, 819, 876, 937, 964, 976, 1005, 1079, 1117, 1188, 1210, 1254, 1265, 1315, 1348, 1471, 1474, 1488, 1612, 1633, 2182, 2281, 3056, 3121, 3184, 3206, 3222, 3464
Zero-point energy: 77.7 kcal/mol
Entropy at 298.15 K (vibrations below 60 cm^-1 counted as 60): 403.7 J/(mol K)
Rotational constants (GHz): 1.667, 1.012, 0.710